Computed conformers (gas phase, atoms numbered as in the SMILES, hydrogens last, ±0.1 kcal/mol)

CC(C)c1ncc2ccccc2c1O[C@@H](C)C(=O)O:

conformer	shape	ΔE (kcal/mol)
1	C1-C2-C4-N5 61°; C12-C13-O14-C15 -106°; C13-O14-C15-C16 82°; O14-C15-C17-O18 -176°; C15-C17-O19-H36 -1°	0.00
2	C1-C2-C4-N5 59°; C12-C13-O14-C15 113°; C13-O14-C15-C16 159°; O14-C15-C17-O18 -29°; C15-C17-O19-H36 176°	0.49
3	C1-C2-C4-N5 59°; C12-C13-O14-C15 109°; C13-O14-C15-C16 160°; O14-C15-C17-O18 123°; C15-C17-O19-H36 180°	1.16
4	C1-C2-C4-N5 68°; C12-C13-O14-C15 76°; C13-O14-C15-C16 83°; O14-C15-C17-O18 117°; C15-C17-O19-H36 178°	1.73
5	C1-C2-C4-N5 69°; C12-C13-O14-C15 78°; C13-O14-C15-C16 36°; O14-C15-C17-O18 -30°; C15-C17-O19-H36 176°	2.55

C[C@@](Oc1c(F)nc(F)c(C=O)c1C#N)(C(=O)O)S(N)(=O)=O:

conformer	shape	ΔE (kcal/mol)
1	C1-C2-O3-C4 -18°; C2-O3-C4-C5 77°; C8-C10-C11-O12 177°; C1-C2-C16-O17 -4°; C2-C16-O18-H27 179°; hydrogen bond N20-H···N15 2.10 Å	0.00
2	C1-C2-O3-C4 -43°; C2-O3-C4-C5 78°; C8-C10-C11-O12 177°; C1-C2-C16-O17 44°; C2-C16-O18-H27 0°; hydrogen bond N20-H···N15 2.13 Å	1.37
3	C1-C2-O3-C4 -39°; C2-O3-C4-C5 78°; C8-C10-C11-O12 177°; C1-C2-C16-O17 42°; C2-C16-O18-H27 -179°; hydrogen bond N20-H···N15 2.09 Å	1.40
4	C1-C2-O3-C4 165°; C2-O3-C4-C5 104°; C8-C10-C11-O12 177°; C1-C2-C16-O17 -168°; C2-C16-O18-H27 180°	2.63
5	C1-C2-O3-C4 110°; C2-O3-C4-C5 -46°; C8-C10-C11-O12 -179°; C1-C2-C16-O17 19°; C2-C16-O18-H27 -178°; hydrogen bond N20-H···N15 2.29 Å	3.22